## Conformers of CNCC(=O)OC (calculated, isolated molecules, atoms numbered as in the SMILES, hydrogens last, ±0.4 kJ/mol)

conformer: shape, ΔE (kJ/mol)
- 1: C1-N2-C3-C4 71°; N2-C3-C4-O5 16°; C3-C4-O6-C7 -176°, 0.00
- 2: C1-N2-C3-C4 163°; N2-C3-C4-O5 -25°; C3-C4-O6-C7 177°, 3.19
- 3: C1-N2-C3-C4 61°; N2-C3-C4-O5 -144°; C3-C4-O6-C7 179°, 5.00
- 4: C1-N2-C3-C4 174°; N2-C3-C4-O5 143°; C3-C4-O6-C7 -179°, 8.44
- 5: C1-N2-C3-C4 -76°; N2-C3-C4-O5 2°; C3-C4-O6-C7 -180°, 10.00